Computed conformers (isolated molecules, atoms numbered as in the SMILES, hydrogens last, from a machine-learned potential, ±0.1 kcal/mol)

**S[C@@H]1C[C@@H]1/C=C\c1ccc(Cl)cc1**

| conformer | shape | energy above the lowest (kcal/mol) |
| --- | --- | --- |
| 1 | H14-S1-C2-C3 134°; C3-C4-C5-C6 170°; C5-C6-C7-C8 35° | 0.00 |
| 2 | H14-S1-C2-C3 -80°; C3-C4-C5-C6 168°; C5-C6-C7-C8 38° | 0.38 |
| 3 | H14-S1-C2-C3 145°; C3-C4-C5-C6 -137°; C5-C6-C7-C8 151° | 1.21 |
| 4 | H14-S1-C2-C3 146°; C3-C4-C5-C6 52°; C5-C6-C7-C8 -150° | 1.41 |
| 5 | H14-S1-C2-C3 -73°; C3-C4-C5-C6 49°; C5-C6-C7-C8 35° | 1.77 |

**S[C@@H]1C[C@H]1/C=C/c1ccc(Cl)cc1**

| conformer | shape | energy above the lowest (kcal/mol) |
| --- | --- | --- |
| 1 | H14-S1-C2-C3 145°; C3-C4-C5-C6 -147°; C5-C6-C7-C8 174° | 0.00 |
| 2 | H14-S1-C2-C3 -71°; C3-C4-C5-C6 -20°; C5-C6-C7-C8 -8° | 1.16 |
| 3 | H14-S1-C2-C3 -73°; C3-C4-C5-C6 -22°; C5-C6-C7-C8 163° | 1.16 |
| 4 | H14-S1-C2-C3 -75°; C3-C4-C5-C6 94°; C5-C6-C7-C8 -171° | 1.45 |
| 5 | H14-S1-C2-C3 38°; C3-C4-C5-C6 94°; C5-C6-C7-C8 10° | 3.67 |

**S[C@@H]1C[C@H]1/C=C\c1ccc(Cl)cc1**

| conformer | shape | energy above the lowest (kcal/mol) |
| --- | --- | --- |
| 1 | H14-S1-C2-C3 -78°; C3-C4-C5-C6 -168°; C5-C6-C7-C8 145° | 0.00 |
| 2 | H14-S1-C2-C3 152°; C3-C4-C5-C6 120°; C5-C6-C7-C8 37° | 0.65 |
| 3 | H14-S1-C2-C3 -69°; C3-C4-C5-C6 117°; C5-C6-C7-C8 34° | 1.00 |
| 4 | H14-S1-C2-C3 -73°; C3-C4-C5-C6 -47°; C5-C6-C7-C8 147° | 1.36 |
| 5 | H14-S1-C2-C3 144°; C3-C4-C5-C6 -46°; C5-C6-C7-C8 148° | 1.37 |

**C/N=C(\CC(C)=O)c1ccc(OC)cc1**

| conformer | shape | energy above the lowest (kcal/mol) |
| --- | --- | --- |
| 1 | N2-C3-C4-C5 -109°; C3-C4-C5-C6 54°; N2-C3-C8-C9 1°; C10-C11-O12-C13 -180° | 0.00 |
| 2 | N2-C3-C4-C5 -111°; C3-C4-C5-C6 49°; N2-C3-C8-C9 -176°; C10-C11-O12-C13 0° | 0.02 |
| 3 | N2-C3-C4-C5 111°; C3-C4-C5-C6 -48°; N2-C3-C8-C9 178°; C10-C11-O12-C13 179° | 0.34 |
| 4 | N2-C3-C4-C5 -107°; C3-C4-C5-C6 57°; N2-C3-C8-C9 -1°; C10-C11-O12-C13 0° | 0.35 |
| 5 | N2-C3-C4-C5 -78°; C3-C4-C5-C6 -50°; N2-C3-C8-C9 18°; C10-C11-O12-C13 179° | 1.12 |

**C1C[C@@H]2COCNC[C@H]2N1**

| conformer | shape | energy above the lowest (kcal/mol) |
| --- | --- | --- |
| 1 | differs in other angles | 0.00 |
| 2 | differs in other angles | 3.32 |
| 3 | differs in other angles | 5.99 |

**COCCC(=O)/C=C/[Si](C)(C)C**

| conformer | shape | energy above the lowest (kcal/mol) |
| --- | --- | --- |
| 1 | C1-O2-C3-C4 -177°; O2-C3-C4-C5 68°; C3-C4-C5-O6 73°; C4-C5-C7-C8 14°; C7-C8-Si9-C10 123° | 0.00 |
| 2 | C1-O2-C3-C4 -171°; O2-C3-C4-C5 73°; C3-C4-C5-O6 22°; C4-C5-C7-C8 -4°; C7-C8-Si9-C10 -4° | 0.01 |
| 3 | C1-O2-C3-C4 180°; O2-C3-C4-C5 180°; C3-C4-C5-O6 1°; C4-C5-C7-C8 0°; C7-C8-Si9-C10 59° | 0.55 |
| 4 | C1-O2-C3-C4 -177°; O2-C3-C4-C5 -179°; C3-C4-C5-O6 -91°; C4-C5-C7-C8 1°; C7-C8-Si9-C10 122° | 0.72 |
| 5 | C1-O2-C3-C4 172°; O2-C3-C4-C5 -73°; C3-C4-C5-O6 -23°; C4-C5-C7-C8 0°; C7-C8-Si9-C10 64° | 1.08 |